Distorted molecules, calculated positions (Å) and forces (eV/Å, ±0.009). Atoms in the order of the SMILES, hydrogens last

[SiH3][C@H]1CC[C@H]1[C@H]1CO1

Energy above the relaxed shape: 4.493 eV

atom	x (Å)	y (Å)	z (Å)	Fx (eV/Å)	Fy (eV/Å)	Fz (eV/Å)
Si1	0.358	0.893	-1.886	2.019	1.203	-0.670
C2	1.239	0.166	-0.367	0.226	-2.671	-1.013
C3	1.371	1.185	0.733	-0.551	-3.020	2.122
C4	0.010	0.548	1.333	10.054	-4.178	4.614
C5	0.351	-0.759	0.588	-3.066	3.023	-4.372
C6	-0.971	-1.454	-0.207	9.901	0.951	-1.883
C7	-1.979	-1.327	0.552	-13.728	-1.939	4.708
O8	-1.999	-0.524	-0.726	1.657	-1.283	1.861
H9	1.537	1.736	-2.602	-1.260	-0.885	0.708
H10	-0.090	-0.068	-2.920	-0.182	0.034	0.292
H11	-0.615	1.940	-1.475	-0.020	-0.395	-0.099
H12	2.128	-0.489	-0.616	-0.495	1.379	-0.287
H13	2.270	0.964	1.365	-0.950	0.333	-0.313
H14	1.277	2.180	0.548	0.122	2.816	-0.835
H15	-0.741	1.005	1.108	-8.459	5.028	-3.443
H16	0.030	0.590	2.449	-0.056	-0.658	-0.585
H17	1.002	-1.338	1.132	0.874	-2.048	1.143
H18	-0.768	-2.379	-0.691	0.149	-0.251	-0.887
H19	-2.904	-2.335	0.364	2.533	3.009	0.875
H20	-2.251	-0.847	1.565	1.234	-0.452	-1.932

CC#C[C@H](O)/C=C/C(=O)COC

Energy above the relaxed shape: 2.209 eV

atom	x (Å)	y (Å)	z (Å)	Fx (eV/Å)	Fy (eV/Å)	Fz (eV/Å)
C1	-1.214	-0.744	3.508	-3.848	-0.427	0.752
C2	-1.696	-0.551	2.151	2.250	-0.580	5.416
C3	-2.036	-0.387	1.059	-1.643	0.624	-6.141
C4	-2.445	-0.213	-0.350	-1.426	3.715	0.563
O5	-3.501	-1.089	-0.709	2.008	-1.892	-0.137
C6	-1.280	-0.043	-1.328	-3.637	-1.524	1.319
C7	-0.059	-0.193	-0.991	6.268	0.646	1.515
C8	1.110	-0.107	-2.032	-6.746	-0.572	-3.379
O9	0.778	-0.101	-3.270	1.776	0.130	3.767
C10	2.435	-0.194	-1.574	5.697	0.621	0.171
O11	2.784	0.345	-0.292	-1.815	-0.750	-0.030
C12	2.512	1.700	-0.220	6.210	0.691	-2.755
H13	-1.570	0.020	4.187	-0.007	0.674	-0.177
H14	-1.763	-1.606	3.937	0.706	-0.019	-0.326
H15	-0.210	-0.825	3.658	2.700	-0.445	-0.074
H16	-3.019	0.802	-0.388	1.102	-1.348	0.124
H17	-3.037	-1.963	-0.618	-1.242	0.762	-0.320
H18	-1.531	-0.046	-2.330	-0.609	0.373	-1.994
H19	0.339	-0.209	0.066	-0.913	-0.266	-1.152
H20	2.821	-1.215	-1.439	-0.629	-0.034	-0.600
H21	3.108	0.297	-2.390	-0.939	-0.692	1.234
H22	3.339	2.173	-0.985	-1.713	-0.427	1.615
H23	2.732	2.132	0.697	0.466	0.144	1.974
H24	1.665	2.104	-0.556	-4.014	0.599	-1.366

COC[C@](N)(O)Cc1ccco1

Energy above the relaxed shape: 8.328 eV

atom	x (Å)	y (Å)	z (Å)	Fx (eV/Å)	Fy (eV/Å)	Fz (eV/Å)
C1	-3.291	0.504	-0.219	0.059	5.857	-6.842
O2	-2.077	1.332	-0.486	0.408	-2.967	3.499
C3	-1.062	0.569	0.250	-1.984	-2.313	1.447
C4	0.108	1.354	0.121	5.433	-8.898	3.879
N5	0.053	2.336	0.895	1.907	11.766	5.950
O6	0.544	1.438	-1.069	6.516	0.378	-3.052
C7	1.357	0.433	0.903	0.204	-0.492	-2.131
C8	1.561	-0.953	0.197	4.193	8.068	-2.090
C9	2.297	-1.350	-0.935	-1.536	1.889	1.505
C10	1.984	-2.709	-0.771	0.691	-4.727	-7.832
C11	1.153	-3.150	0.231	6.032	12.277	-4.261
O12	1.304	-1.857	0.959	-5.831	-7.295	5.540
H13	-3.878	1.300	-0.835	-0.642	-1.703	1.216
H14	-3.725	0.472	0.695	-0.328	-0.717	2.959
H15	-3.186	-0.221	-0.972	-0.281	-2.139	0.277
H16	-0.861	-0.438	-0.140	-0.563	0.210	-0.868
H17	-1.235	0.263	1.388	-0.427	1.473	-2.119
H18	-0.664	2.986	0.650	-1.030	0.412	-0.025
H19	0.929	3.050	0.940	-2.227	-2.752	-0.310
H20	-0.194	1.538	-1.510	-5.407	0.975	-4.962
H21	1.108	0.272	1.988	0.497	0.361	-1.188
H22	2.339	0.982	0.669	-1.610	-0.273	0.803
H23	2.822	-0.651	-1.682	-1.168	-1.843	1.161
H24	2.192	-3.308	-1.860	-0.467	0.793	3.410
H25	0.928	-3.989	0.514	-2.441	-8.340	4.038

C=CO[C@H](/C=C/S(C)(=O)=O)CN

Energy above the relaxed shape: 1.808 eV

atom	x (Å)	y (Å)	z (Å)	Fx (eV/Å)	Fy (eV/Å)	Fz (eV/Å)
C1	0.152	1.710	2.495	1.195	-1.224	-2.135
C2	-0.769	0.770	2.385	1.807	-1.960	-0.884
O3	-0.639	-0.481	1.778	-0.850	1.107	-0.547
C4	0.506	-0.747	1.000	2.559	2.180	0.597
C5	0.706	0.037	-0.322	-3.423	-0.079	0.320
C6	-0.377	0.684	-0.868	7.255	-0.770	-3.401
S7	-0.097	1.567	-2.488	3.072	-9.694	2.939
C8	-1.144	0.680	-3.531	1.096	1.360	-1.508
O9	-0.528	2.802	-2.320	-4.165	10.054	0.808
O10	1.270	1.394	-2.794	1.241	-0.804	-1.101
C11	0.560	-2.225	0.764	1.117	0.177	-0.825
N12	0.596	-2.992	1.937	-1.693	-0.902	3.143
H13	1.073	1.772	1.898	-0.505	-0.205	0.533
H14	-0.126	2.505	3.062	-0.484	2.258	1.438
H15	-1.661	0.817	2.912	-1.532	-0.030	0.765
H16	1.401	-0.416	1.658	-0.965	-0.789	-0.847
H17	1.641	-0.118	-0.862	-0.268	0.305	0.145
H18	-1.259	0.860	-0.496	-4.615	0.621	2.437
H19	-0.842	-0.328	-3.597	0.377	-1.004	-0.290
H20	-2.128	0.788	-3.205	-1.570	0.129	0.643
H21	-1.019	1.266	-4.455	-0.200	-0.659	-0.155
H22	1.454	-2.471	0.167	-0.311	0.253	0.077
H23	-0.292	-2.534	0.181	-0.448	0.006	-0.308
H24	-0.203	-2.709	2.573	1.156	-0.565	-1.192
H25	1.403	-2.892	2.547	0.153	0.236	-0.648

COC(=O)/N=C\C=C\Br

Energy above the relaxed shape: 1.921 eV

atom	x (Å)	y (Å)	z (Å)	Fx (eV/Å)	Fy (eV/Å)	Fz (eV/Å)
C1	1.318	0.898	-2.551	2.538	9.465	3.235
O2	1.151	1.204	-1.124	-2.033	-0.279	2.391
C3	-0.196	1.117	-0.546	1.047	-1.732	-6.735
O4	-1.097	0.792	-1.379	2.073	1.290	3.703
N5	-0.211	1.352	0.801	-0.192	1.366	-1.856
C6	-0.560	0.389	1.527	0.431	0.350	2.110
C7	-0.668	-1.005	1.191	-0.449	-2.175	1.035
C8	-0.784	-1.815	2.303	-0.714	-0.499	-2.394
Br9	-0.947	-3.708	1.916	0.150	0.924	0.624
H10	2.382	1.268	-2.667	-1.164	-1.558	-0.370
H11	0.706	1.660	-3.028	-0.024	0.021	-0.512
H12	0.940	0.072	-2.787	-2.027	-7.263	-1.891
H13	-0.606	0.720	2.597	-0.248	-1.010	-0.719
H14	-0.650	-1.484	0.148	0.152	1.218	1.711
H15	-1.028	-1.505	3.320	0.459	-0.120	-0.334

C=CC/C=C/C=C/CC#N

Energy above the relaxed shape: 0.802 eV

atom	x (Å)	y (Å)	z (Å)	Fx (eV/Å)	Fy (eV/Å)	Fz (eV/Å)
C1	0.518	-0.533	4.374	1.695	0.143	1.870
C2	0.133	-0.968	3.198	-0.681	-0.401	-1.773
C3	1.010	-1.095	2.005	0.985	0.881	-1.211
C4	0.598	-0.107	0.894	0.149	0.471	-0.443
C5	0.227	-0.485	-0.362	0.425	-1.735	1.363
C6	-0.149	0.361	-1.423	-0.995	3.804	-0.040
C7	-0.627	-0.012	-2.615	0.065	2.379	-0.508
C8	-1.077	0.926	-3.783	-0.055	0.138	3.997
C9	-0.958	2.333	-3.398	-0.438	-4.608	-1.414
N10	-0.875	3.408	-3.100	0.378	4.585	1.301
H11	-0.156	-0.529	5.243	0.385	0.286	-0.532
H12	1.634	-0.306	4.563	-1.990	-0.320	-0.287
H13	-0.890	-1.198	2.890	-0.036	0.038	0.878
H14	1.034	-2.107	1.569	-0.299	0.265	0.275
H15	2.058	-0.861	2.266	-0.320	-0.064	0.048
H16	0.672	1.008	1.116	-0.171	-1.565	-0.177
H17	0.155	-1.554	-0.642	0.237	0.402	0.596
H18	-0.194	1.481	-1.147	0.298	-1.662	-0.643
H19	-0.651	-1.016	-2.832	-0.141	-2.263	-0.647
H20	-0.504	0.752	-4.604	1.725	-0.521	-2.390
H21	-2.082	0.726	-4.034	-1.215	-0.250	-0.263